Vibrations (calculated, isolated molecules, harmonic)

CC[C@H](OC(C)=O)[N+](=O)[O-], C5H9NO4:

Harmonic vibrations (cm^-1): 53, 74, 85, 96, 109, 147, 203, 266, 301, 350, 374, 482, 536, 593, 650, 677, 756, 817, 886, 914, 932, 1005, 1048, 1073, 1116, 1136, 1187, 1250, 1305, 1338, 1382, 1384, 1407, 1415, 1431, 1480, 1484, 1487, 1512, 1514, 1631, 1831, 3053, 3068, 3070, 3116, 3131, 3138, 3143, 3144, 3187
Zero-point energy: 94.0 kcal/mol
Entropy at 298.15 K (vibrations below 60 cm^-1 counted as 60): 433.4 J/(mol K)
Rotational constants (GHz): 1.981, 1.056, 0.856

C=Cc1cc(C(N)=O)cc(S(C)(=O)=O)c1C(C)(C)C, C14H19NO3S:

Harmonic vibrations (cm^-1): 40, 49, 59, 97, 118, 122, 147, 155, 169, 172, 198, 204, 231, 240, 252, 271, 284, 298, 323, 326, 342, 373, 395, 398, 401, 421, 462, 480, 501, 528, 541, 552, 569, 590, 624, 631, 665, 704, 759, 773, 792, 827, 853, 916, 927, 942, 950, 954, 958, 971, 980, 982, 1034, 1053, 1059, 1070, 1085, 1105, 1163, 1185, 1192, 1226, 1247, 1273, 1276, 1287, 1327, 1352, 1361, 1380, 1401, 1406, 1420, 1436, 1455, 1457, 1466, 1470, 1486, 1492, 1508, 1516, 1523, 1560, 1586, 1629, 1648, 1670, 1759, 3036, 3038, 3047, 3069, 3102, 3108, 3115, 3146, 3150, 3164, 3181, 3188, 3206, 3211, 3212, 3220, 3244, 3595, 3725
Zero-point energy: 195.6 kcal/mol
Entropy at 298.15 K (vibrations below 60 cm^-1 counted as 60): 594.2 J/(mol K)
Rotational constants (GHz): 0.404, 0.326, 0.199